# Electron affinities of radicals (computed, isolated molecules, 298.15 K, ±0.4 kcal/mol)

radical     anion        electron affinity (kcal/mol)
CC([O])=CS  CC([O-])=CS  39.2
CC(O)=C[S]  CC(O)=C[S-]  44.8